# Isomers, calculated (gas phase, 298.15 K)

## C7H12BrFO (±0.009 eV)

isomer: relative enthalpy (eV)
CO[C@@H]1CC[C@@H](F)[C@H](Br)C1: 0.040
CO[C@@H]1CC[C@H](F)[C@@H](Br)C1: 0.010
CO[C@@H]1CC[C@@H](F)[C@@H](Br)C1: 0.000
CO[C@@H]1CC[C@H](F)[C@H](Br)C1: 0.055

## C10H16NO2P (±0.03 eV)

CP(C)COCOCc1ccncc1: 0.783
CO[C@@](O)(Cc1ccncc1)P(C)C: 0.290
CP(C)[C@@H](O)[C@H](O)Cc1ccncc1: 0.000